Enthalpies of homolysis of CS(=O)(=O)CC1CC1 (computed, gas phase, 298.15 K, ±0.02 eV)

bond: radicals formed, enthalpy of homolysis (eV)
C-S: [CH3] (methyl radical) + O=[S](=O)CC1CC1, 3.110
C-S: C[S](=O)=O + [CH2]C1CC1, 3.034
C-C: [CH2]S(C)(=O)=O + [CH]1CC1, 4.438
C-H: [CH2]S(=O)(=O)CC1CC1 + [H] (hydrogen atom), 4.547
C-H: CS(=O)(=O)[CH]C1CC1 + [H] (hydrogen atom), 4.238
C-H: CS(=O)(=O)C[C]1CC1 + [H] (hydrogen atom), 4.644
C-H: CS(=O)(=O)CC1[CH]C1 + [H] (hydrogen atom), 4.732